Electron affinities of radicals (computed, isolated molecules, 298.15 K, ±2 kJ/mol)

radical: anion, electron affinity (kJ/mol)
- C=CCC1CCC1C[O]: C=CCC1CCC1C[O-], 193